Computed tautomers (isolated molecules, 298.15 K, ±0.4 to 1 kcal/mol):

tautomer A,tautomer B,ΔH (A to B) (kcal/mol),ΔG (A to B) (kcal/mol)
CC=CC=CC(=O)CCl,C=CCC=CC(=O)CCl,7.4,7.5
C=CC=CC=C(O)CCl,C=CCC=CC(=O)CCl,-1.6,-1.9
C=CCC=CC(O)=CCl,C=CCC=CC(=O)CCl,-4.8,-5.4
C=CC=CCC(=O)CCl,C=CCC=CC(=O)CCl,2.6,2.4
Fc1ccc2[nH]c(Cl)nc2c1,Fc1ccc2nc(Cl)[nH]c2c1,-0.1,-0.1
OC(=NC1CCCNC1)C12CCc3nccnc3CC1CCCN2,O=C(NC1CCCNC1)C12CCc3nccnc3CC1CCCN2,-13.3,-14.4
C=C(O)N=c1cncc[nH]1,CC(=O)Nc1cnccn1,-33.4,-34.4
CC(=O)N=c1cncc[nH]1,CC(=O)Nc1cnccn1,-9.1,-9.6
CC(O)=Nc1cnccn1,CC(=O)Nc1cnccn1,-11.4,-12.0
C=C(O)Nc1cnccn1,CC(=O)Nc1cnccn1,-21.4,-22.3
C=CCC(O)C=C(O)OC,C=CCC(O)CC(=O)OC,-25.6,-25.9
C=C(O)NC1COC(OC)C1,COC1CC(NC(C)=O)CO1,-25.5,-26.5
COC1CC(N=C(C)O)CO1,COC1CC(NC(C)=O)CO1,-14.6,-14.5